## Computed electron affinities of radicals (isolated molecules, 298.15 K, from a machine-learned potential, ±2 kJ/mol)

radical: anion, electron affinity (kJ/mol)
[C]#CCC(=O)NCC#N: [C-]#CCC(=O)NCC#N, 363
C#C[CH]C(=O)NCC#N: C#C[CH-]C(=O)NCC#N, 230
C#CCC(=O)[N]CC#N: C#CCC(=O)[N-]CC#N, 349
C#CCC(=O)N[CH]C#N: C#CCC(=O)N[CH-]C#N, 170
[C]#CCC(=O)NCC=C: [C-]#CCC(=O)NCC=C, 340
C#C[CH]C(=O)NCC=C: C#C[CH-]C(=O)NCC=C, 191
C#CCC(=O)[N]CC=C: C#CCC(=O)[N-]CC=C, 286
[C]#CCC(=O)NCCC: [C-]#CCC(=O)NCCC, 336
C#C[CH]C(=O)NCCC: C#C[CH-]C(=O)NCCC, 186
C#CCC(=O)[N]CCC: C#CCC(=O)[N-]CCC, 274
[C]#CCC(=O)NCCN: [C-]#CCC(=O)NCCN, 339
C#C[CH]C(=O)NCCN: C#C[CH-]C(=O)NCCN, 189
C#CCC(=O)[N]CCN: C#CCC(=O)[N-]CCN, 289
C#CCC(=O)NCC[NH]: C#CCC(=O)NCC[NH-], 138
[C]#CCC(=O)NCCl: [C-]#CCC(=O)NCCl, 355
C#C[CH]C(=O)NCCl: C#C[CH-]C(=O)NCCl, 226
C#CCC(=O)[N]CCl: C#CCC(=O)[N-]CCl, 333
[C]#CCC(=O)NCN: [C-]#CCC(=O)NCN, 343
C#C[CH]C(=O)NCN: C#C[CH-]C(=O)NCN, 198
C#CCC(=O)[N]CN: C#CCC(=O)[N-]CN, 291
C#CCC(=O)NC[NH]: C#CCC(=O)NC[NH-], 146
[C]#CCC(=O)NCS: [C-]#CCC(=O)NCS, 348
C#C[CH]C(=O)NCS: C#C[CH-]C(=O)NCS, 212
C#CCC(=O)[N]CS: C#CCC(=O)[N-]CS, 312
C#CCC(=O)NC[S]: C#CCC(=O)NC[S-], 247
[C]#CCCC(=O)NC: [C-]#CCCC(=O)NC, 338
C#CC[CH]C(=O)NC: C#CC[CH-]C(=O)NC, 154
C#CCCC(=O)[N]C: C#CCCC(=O)[N-]C, 271
[C]#CCCC(=O)NCN: [C-]#CCCC(=O)NCN, 349
C#CC[CH]C(=O)NCN: C#CC[CH-]C(=O)NCN, 172
C#CCCC(=O)[N]CN: C#CCCC(=O)[N-]CN, 285
C#CCCC(=O)NC[NH]: C#CCCC(=O)NC[NH-], 147
[C]#CCNC(=O)CBr: [C-]#CCNC(=O)CBr, 333
C#CC[N]C(=O)CBr: C#CC[N-]C(=O)CBr, 318
C#CCNC(=O)[CH]Br: C#CCNC(=O)[CH-]Br, 191
[C]#CCNC(=O)CC#N: [C-]#CCNC(=O)CC#N, 346
C#CC[N]C(=O)CC#N: C#CC[N-]C(=O)CC#N, 345
C#CCNC(=O)[CH]C#N: C#CCNC(=O)[CH-]C#N, 268
[C]#CCNC(=O)CC=O: [C-]#CCNC(=O)CC=O, 337
C#CC[N]C(=O)CC=O: C#CC[N-]C(=O)CC=O, 329
C#CCNC(=O)[CH]C=O: C#CCNC(=O)[CH-]C=O, 288